# Geometry, computed (isolated molecules, Å, at the energy minimum)

33
C14H10ClN5O3
C 0.4819 2.2504 -2.0275
H 1.8234 -2.0801 -0.9092
H 2.8978 3.6314 -1.4343
H 0.3128 -2.9436 -1.2310
H -1.0593 1.5214 1.1184
C -1.4044 -0.5148 1.7907
H 1.1296 -3.1036 0.3441
N 0.1643 -1.2721 0.0690
H -1.1974 -3.5699 0.3280
N -3.0813 -2.0467 2.6488
H -2.8666 -0.1093 3.2897
N 3.3434 -0.3531 0.8613
Cl -2.2960 -0.2987 -1.4946
N 0.5193 3.4905 -2.8329
C -1.5273 -2.7671 0.9689
H -1.1205 1.3033 2.8593
C -2.5854 -2.9816 1.8381
H 0.3031 0.7794 1.9648
H -3.0618 -3.9525 1.8759
C -0.7843 0.4992 -1.3808
C 0.2733 -0.0807 -0.6462
C 0.8921 -2.4202 -0.4667
O 1.5810 3.7263 -3.4004
C 2.9445 2.5373 -1.4086
C 1.6353 1.8040 -1.3986
C 2.5596 0.1041 0.1424
O 3.9885 1.9393 -1.3576
O -0.4831 4.1709 -2.8686
N -0.6847 1.6443 -2.0249
C -2.4804 -0.8573 2.6066
C -0.9282 -1.5083 0.9206
C 1.4956 0.6119 -0.6759
C -0.7846 0.8460 1.9311

Structure: Cc1cnccc1N(C)c1c(Cl)nc([N+](=O)[O-])c(C=O)c1C#N

25
C8H13N3O
H -0.5170 1.9513 -2.0876
H -1.1475 -2.0725 0.9105
H 0.6116 -1.8831 1.1007
N -1.2936 -0.4124 -1.1955
N 0.4076 2.8467 2.0753
C 0.1247 1.6698 2.6270
C -0.0242 0.5541 0.5070
H 0.7351 3.8275 0.3002
C 0.4805 2.8702 0.7406
C 0.0501 -2.9915 -0.6301
H 1.0094 1.0976 -1.9921
H 0.0672 1.6460 3.7077
C 0.2808 1.7819 -0.1013
H -0.3313 -0.4064 2.4198
H 0.1664 -3.9382 -0.1052
H 1.3117 -1.7934 -1.4348
H 0.9800 2.8573 -1.8050
C 0.4459 1.9357 -1.5818
N -0.2018 -0.5974 -0.3001
C -0.2034 -1.8873 0.3785
H -2.1524 -0.7327 -0.7519
C -0.0973 0.5079 1.8964
H -1.1357 -0.9852 -2.0138
O 1.2370 -2.7511 -1.3564
H -0.8036 -3.0950 -1.3080

Structure: Cc1cnccc1N(N)CCO

18
C7H6F3NO
C 0.3641 -0.7062 2.4552
H 1.8125 1.9552 -0.1211
F 0.9165 -0.1243 3.5009
C 0.1379 0.7968 -0.7970
O 0.4794 0.1469 1.4160
H -0.7881 -2.1742 0.5828
C 0.7959 2.1045 -0.4819
C -0.0241 -0.1909 0.1707
N -0.9529 -0.6425 -2.4067
F -0.9049 -0.9834 2.7475
H 0.2519 2.6363 0.2973
H -0.2464 1.2376 -2.8503
C -0.6430 -1.3892 -0.1405
H -1.5785 -2.4782 -1.7283
C -0.3504 0.4989 -2.0643
C -1.0879 -1.5556 -1.4485
F 0.9874 -1.8626 2.2382
H 0.8306 2.7309 -1.3701

Structure: Cc1cnccc1OC(F)(F)F

52
C19H28BrN3O
C 2.5815 1.5526 -0.1865
H -1.5302 0.8956 -2.3737
H -0.6893 1.3982 1.3339
C -2.1081 -1.5330 -1.3838
H 2.6537 3.5762 3.3750
C 2.1132 4.0888 2.5777
C 1.4277 3.0432 1.6712
H -1.3221 -6.0573 -1.8368
N -3.0861 -3.7989 -1.3267
C -2.0460 -6.1224 -1.0278
C 2.3423 2.9299 0.4163
H -2.4373 -7.1365 -0.9819
H 2.0752 1.2231 2.6343
C 0.1509 0.8138 1.7206
H 3.1921 1.6963 -1.0832
N -5.2523 -4.2849 -1.5239
H 0.0814 -1.9408 0.1589
H 1.3969 4.7622 3.0454
H 0.6353 1.7717 -2.3102
H 1.7091 -0.0380 -1.2547
C 0.7383 -0.0450 0.6028
H -0.1129 -1.1151 -2.0010
H 1.5468 -0.6331 1.0488
H -4.9956 -6.4124 -1.3283
H -2.8103 -1.2090 -0.6133
H 2.5969 5.5499 1.0538
C 1.1378 1.7457 2.4194
C -4.5167 -5.4491 -1.3551
H -2.5568 -1.3158 -2.3573
H 0.0668 2.4696 -0.8102
H 4.1636 4.0492 -0.1042
C 1.3446 0.7329 -0.5684
C 0.2650 1.5227 -1.3136
C -1.9147 -3.0271 -1.2793
C 3.1112 4.8141 1.6794
H -4.5943 -2.2806 -1.6054
H -1.7445 1.0447 -0.6378
H 0.4629 3.4425 1.3447
H -0.2754 0.1194 2.4460
C 3.6121 3.7092 0.7669
C -0.8055 -0.7670 -1.2220
H 3.9078 5.3215 2.2181
N -0.2849 -1.0002 0.1241
C -3.1872 -5.1927 -1.2327
O -0.8328 -3.5542 -1.1732
H 3.1903 0.9565 0.4950
Br 4.9321 2.6242 1.7499
H 1.8880 3.5503 -0.3646
C -4.3770 -3.3283 -1.5008
H 0.7171 2.0218 3.3896
H -1.5151 -5.9066 -0.1030
C -1.0448 0.7222 -1.4124

Structure: Cc1cncn1C(=O)C[C@H]1CC[C@H]2C[C@H]3[C@@H](CC[C@H]2N1)CC[C@H]3Br